**Torsional energies (calculated, isolated molecules, the rest relaxed at each angle, atoms numbered as in the SMILES, hydrogens last, ±0.004 eV)**

CN(C)c1c[nH]c2ccccc12:

C1-N2-C4-C5 angle (degrees): torsional energy (eV)
0: 0.008
30: 0.036
60: 0.111
90: 0.057
120: 0.000
150: 0.098
180: 0.168
210: 0.098
240: 0.000
270: 0.057
300: 0.111
330: 0.036

CC#Cc1ccc(C(=O)O)cc1:

C6-C7-C8-O9 angle (degrees): torsional energy (eV)
0: 0.000
30: 0.055
60: 0.198
90: 0.290
120: 0.187
150: 0.050
180: 0.000
210: 0.050
240: 0.187
270: 0.290
300: 0.198
330: 0.055

CC(=O)c1cccc(C)c1:

C1-C2-C4-C5 angle (degrees): torsional energy (eV)
0: 0.000
30: 0.041
60: 0.151
90: 0.242
120: 0.157
150: 0.048
180: 0.006
210: 0.048
240: 0.157
270: 0.242
300: 0.151
330: 0.041